Bond lengths and angles, calculated (isolated molecules, atoms numbered as in the SMILES, hydrogens last)

C=CC=C=CC1CC1:

bond: length (Å)
- C1=C2: 1.337
- C2-C3: 1.459
- C3=C4: 1.315
- C4=C5: 1.309
- C5-C6: 1.487
- C6-C7: 1.497
- C7-C8: 1.502
- C8-C6: 1.511
- C1-H9: 1.082
- C1-H10: 1.079
- C2-H11: 1.083
- C3-H12: 1.085
- C5-H13: 1.085
- C6-H14: 1.081
- C7-H15: 1.079
- C7-H16: 1.080
- C8-H17: 1.080
- C8-H18: 1.079

angle: value (degrees)
- C1-C2-C3: 123.3
- C2-C3-C4: 123.4
- C3-C4-C5: 178.1
- C4-C5-C6: 124.2
- C5-C6-C7: 120.2
- C5-C6-C8: 118.9
- C7-C6-C8: 59.9
- C6-C7-C8: 60.5
- C7-C8-C6: 59.6

C=CC=C=CCCl:

bond: length (Å)
- C1=C2: 1.337
- C2-C3: 1.459
- C3=C4: 1.314
- C4=C5: 1.308
- C5-C6: 1.494
- C6-Cl7: 1.795
- C1-H8: 1.079
- C1-H9: 1.082
- C2-H10: 1.083
- C3-H11: 1.085
- C5-H12: 1.084
- C6-H13: 1.086
- C6-H14: 1.084

angle: value (degrees)
- C1-C2-C3: 122.9
- C2-C3-C4: 123.6
- C3-C4-C5: 179.0
- C4-C5-C6: 122.3
- C5-C6-Cl7: 110.7

C=CC=C=C[N+](=O)[O-]:

bond: length (Å)
- C1=C2: 1.335
- C2-C3: 1.469
- C3=C4: 1.308
- C4=C5: 1.305
- C5-N6: 1.464
- N6=O7: 1.223
- N6-O8: 1.220
- C1-H9: 1.079
- C1-H10: 1.082
- C2-H11: 1.082
- C3-H12: 1.084
- C5-H13: 1.077

angle: value (degrees)
- C1-C2-C3: 123.7
- C2-C3-C4: 123.9
- C3-C4-C5: 178.9
- C4-C5-N6: 120.1
- C5-N6-O7: 115.6
- C5-N6-O8: 118.7
- O7-N6-O8: 125.6

C=CC=C=Cc1ccc(C#N)cc1:

bond: length (Å)
- C1=C2: 1.337
- C2-C3: 1.460
- C3=C4: 1.313
- C4=C5: 1.313
- C5-C6: 1.470
- C6:C7: 1.396
- C7:C8: 1.387
- C8:C9: 1.394
- C9-C10: 1.433
- C10#N11: 1.158
- C9:C12: 1.399
- C12:C13: 1.383
- C13:C6: 1.399
- C1-H14: 1.082
- C1-H15: 1.079
- C2-H16: 1.083
- C3-H17: 1.086
- C5-H18: 1.085
- C7-H19: 1.082
- C8-H20: 1.080
- C12-H21: 1.080
- C13-H22: 1.082

angle: value (degrees)
- C1-C2-C3: 122.9
- C2-C3-C4: 123.7
- C3-C4-C5: 179.2
- C4-C5-C6: 124.5
- C5-C6-C7: 119.4
- C5-C6-C13: 121.7
- C7-C6-C13: 118.9
- C6-C7-C8: 120.9
- C7-C8-C9: 119.7
- C8-C9-C10: 120.0
- C8-C9-C12: 120.0
- C10-C9-C12: 120.0
- C9-C10-N11: 179.9
- C9-C12-C13: 119.9

C=CCC=C=CC(C)=O:

bond: length (Å)
- C1=C2: 1.331
- C2-C3: 1.503
- C3-C4: 1.503
- C4=C5: 1.305
- C5=C6: 1.314
- C6-C7: 1.485
- C7-C8: 1.506
- C7=O9: 1.214
- C1-H10: 1.080
- C1-H11: 1.081
- C2-H12: 1.084
- C3-H13: 1.093
- C3-H14: 1.092
- C4-H15: 1.085
- C6-H16: 1.083
- C8-H17: 1.085
- C8-H18: 1.090
- C8-H19: 1.090

angle: value (degrees)
- C1-C2-C3: 125.5
- C2-C3-C4: 113.9
- C3-C4-C5: 123.9
- C4-C5-C6: 178.6
- C5-C6-C7: 123.0
- C6-C7-C8: 118.1
- C6-C7-O9: 119.7
- C8-C7-O9: 122.1